Calculated positions (Å), relaxed molecules. Atoms in no particular order

H1: at (-1.797, -1.964, 0.626)
H2: at (-1.330, -1.977, 2.390)
C3: at (-0.194, 0.180, -0.122)
H4: at (-1.403, 1.445, -1.290)
C5: at (-0.062, -0.660, 1.102)
H6: at (1.726, 1.357, -2.798)
H7: at (0.305, -0.148, 1.985)
C8: at (1.009, 0.299, -0.984)
C9: at (2.108, 1.264, -0.606)
C10: at (1.270, 1.509, -1.832)
H11: at (-2.476, 0.201, 1.147)
H12: at (1.925, 1.899, 0.247)
C13: at (-1.034, -1.785, 1.370)
H14: at (0.543, -2.470, -0.024)
H15: at (1.048, -2.486, 1.726)
C16: at (0.383, -2.089, 0.974)
C17: at (-1.328, 0.846, -0.392)
N18: at (-2.440, 0.924, 0.446)
H19: at (3.132, 0.950, -0.739)
H20: at (1.368, -0.636, -1.398)
H21: at (-3.317, 1.021, -0.037)
H22: at (0.563, 2.323, -1.789)

Bonds of each atom but hydrogen, with their lengths:
C3: C5 1.490, C8 1.485, C17 1.343
C5: C3 1.490, H7 1.085, C13 1.511, C16 1.502
C8: C3 1.485, C9 1.511, C10 1.500, H20 1.084
C9: C8 1.511, C10 1.505, H12 1.079, H19 1.079
C10: H6 1.079, C8 1.500, C9 1.505, H22 1.079
C13: H1 1.081, H2 1.079, C5 1.511, C16 1.502
C16: C5 1.502, C13 1.502, H14 1.080, H15 1.080
C17: C3 1.343, H4 1.082, N18 1.395
N18: H11 1.008, C17 1.395, H21 1.006

Double bond: C3=C17

SMILES: NC=C(C1CC1)C1CC1

Atoms in the order of the SMILES: N18, C17, C3, C5, C16, C13, C8, C9, C10

---

H1: at (-0.914, -1.953, 1.418)
C2: at (-1.248, -0.050, 0.360)
H3: at (-1.368, 0.997, 0.644)
H4: at (-1.477, 0.091, -2.354)
H5: at (3.342, 0.444, -0.625)
C6: at (2.389, -0.003, -0.962)
C7: at (-0.857, -0.398, 2.810)
H8: at (1.362, 0.059, 0.864)
H9: at (-2.187, -0.365, -0.104)
F10: at (-0.728, 1.860, -1.767)
H11: at (-0.673, -1.048, 3.654)
H12: at (1.144, 1.481, -0.118)
C13: at (1.181, 0.388, -0.163)
H14: at (-0.932, 0.663, 3.005)
H15: at (0.015, -1.232, -0.924)
O16: at (2.375, -0.761, -1.904)
H17: at (0.236, 0.388, -2.742)
C18: at (-0.133, -0.175, -0.685)
C19: at (-0.995, -0.883, 1.576)
C20: at (-0.535, 0.495, -1.982)

Bonds of each atom but hydrogen, with their lengths:
C2: H3 1.091, H9 1.094, C18 1.533, C19 1.496
C6: H5 1.105, C13 1.500, O16 1.209
C7: H11 1.081, H14 1.081, C19 1.333
F10: C20 1.395
C13: C6 1.500, H8 1.093, H12 1.095, C18 1.522
O16: C6 1.209
C18: C2 1.533, C13 1.522, H15 1.094, C20 1.514
C19: H1 1.085, C2 1.496, C7 1.333
C20: H4 1.090, F10 1.395, H17 1.088, C18 1.514

Double bonds: C6=O16, C7=C19

SMILES: C=CC[C@@H](CF)CC=O

Atoms in the order of the SMILES: C7, C19, C2, C18, C20, F10, C13, C6, O16